Bonds broken and formed (calculated, gas phase, 298.15 K, bond dissociation enthalpies in kcal/mol, ±0.6 kcal/mol)

CSCN(C)C(=O)CS + O (water) → CSCO + CNC(=O)CS; broken C-N in CSCN(C)C(=O)CS 83.2, O-H in O (water) 118.6; formed C-O in CSCO 88.1, N-H in CNC(=O)CS 108.4; ΔH 201.8 - 196.5 = 5.3 kcal/mol

Cc1ccc(CC(=O)N(C)CCC#N)cc1 + O (water) → N#CO + CCN(C)C(=O)Cc1ccc(C)cc1; broken C-C in Cc1ccc(CC(=O)N(C)CCC#N)cc1 122.6, O-H in O (water) 118.6; formed C-O in N#CO 117.6, C-H in CCN(C)C(=O)Cc1ccc(C)cc1 102.6; ΔH 241.2 - 220.2 = 21.0 kcal/mol